**Geometry (calculated, isolated molecules, Å, at the energy minimum)**

CSN1CCN([N+](=O)[O-])CC1, C5H11N3O2S:

22
CSN1CCN([N+](=O)[O-])CC1
C -2.060 2.073 -1.597
S -2.467 1.243 -0.043
N -1.101 0.323 0.331
C 0.104 1.082 0.636
C 1.135 0.182 1.289
N 1.389 -0.952 0.404
N 2.470 -1.740 0.789
O 2.502 -2.883 0.368
O 3.327 -1.209 1.476
C 0.201 -1.715 0.031
C -0.805 -0.766 -0.591
H -1.889 1.363 -2.403
H -2.940 2.668 -1.839
H -1.208 2.741 -1.490
H -0.157 1.885 1.322
H 0.540 1.524 -0.271
H 0.766 -0.168 2.258
H 2.064 0.720 1.438
H -0.233 -2.196 0.913
H 0.490 -2.477 -0.683
H -0.402 -0.390 -1.541
H -1.727 -1.307 -0.795

Rotational constants (GHz): 2.784, 0.469, 0.434

CCCCc1ccc([N+](=O)[O-])c(S(C)(=O)=O)c1, C11H15NO4S:

32
CCCCc1ccc([N+](=O)[O-])c(S(C)(=O)=O)c1
C 3.818 -2.179 -0.443
C 2.419 -2.125 0.152
C 2.302 -1.071 1.244
C 0.919 -1.023 1.900
C -0.161 -0.618 0.936
C -1.042 -1.545 0.390
C -2.003 -1.160 -0.538
C -2.100 0.170 -0.903
N -3.186 0.511 -1.827
O -3.330 -0.205 -2.802
O -3.904 1.452 -1.523
C -1.229 1.126 -0.380
S -1.137 2.819 -0.940
C -2.372 3.680 -0.024
O -1.475 2.830 -2.329
O 0.135 3.311 -0.500
C -0.260 0.714 0.525
H 3.891 -2.937 -1.221
H 4.087 -1.219 -0.885
H 4.558 -2.411 0.323
H 2.156 -3.101 0.568
H 1.693 -1.917 -0.637
H 2.539 -0.088 0.829
H 3.047 -1.269 2.019
H 0.938 -0.314 2.730
H 0.681 -2.002 2.319
H -0.979 -2.584 0.685
H -2.678 -1.877 -0.980
H -3.344 3.258 -0.249
H -2.126 3.608 1.032
H -2.303 4.713 -0.360
H 0.442 1.452 0.888

Rotational constants (GHz): 0.652, 0.268, 0.225

C/N=C(\CCC(=O)O)C1CC1, C8H13NO2:

24
C/N=C(\CCC(=O)O)C1CC1
C -0.712 -2.360 0.991
N -1.056 -0.957 1.161
C -0.726 -0.120 0.259
C 0.022 -0.434 -1.014
C 1.498 -0.084 -0.855
C 2.272 -0.284 -2.128
O 1.816 -0.641 -3.181
O 3.582 -0.007 -1.958
C -1.056 1.316 0.467
C -0.925 1.896 1.857
C -2.278 1.672 1.276
H -1.391 -2.841 0.285
H -0.821 -2.862 1.949
H 0.310 -2.517 0.640
H -0.081 -1.480 -1.289
H -0.396 0.153 -1.832
H 1.628 0.955 -0.546
H 1.966 -0.687 -0.076
H 4.002 -0.154 -2.815
H -0.810 1.972 -0.357
H -0.561 2.908 1.944
H -0.597 1.198 2.614
H -2.837 0.828 1.650
H -2.850 2.531 0.960

Rotational constants (GHz): 1.778, 0.549, 0.476

CC(C)c1cccc(C(F)(F)F)n1, C9H10F3N:

23
CC(C)c1cccc(C(F)(F)F)n1
C -2.438 -0.218 0.835
C -1.127 -0.965 1.060
C -1.132 -2.304 0.324
C 0.050 -0.139 0.609
C 1.129 0.125 1.457
C 2.201 0.865 0.987
C 2.175 1.331 -0.322
C 1.060 1.019 -1.083
C 0.935 1.486 -2.514
F -0.125 2.280 -2.676
F 2.014 2.178 -2.899
F 0.798 0.460 -3.354
N 0.024 0.306 -0.650
H -2.560 0.005 -0.224
H -3.278 -0.828 1.163
H -2.459 0.722 1.386
H -1.004 -1.153 2.129
H -0.209 -2.857 0.500
H -1.231 -2.138 -0.748
H -1.968 -2.917 0.659
H 1.116 -0.250 2.471
H 3.045 1.078 1.627
H 2.983 1.912 -0.736

Rotational constants (GHz): 1.274, 0.541, 0.444